Conformers (calculated, isolated molecules, atoms numbered as in the SMILES, hydrogens last, from a machine-learned potential, ±0.004 eV)

**O=C(Nc1ccncc1)N[C@H](Cc1cnn[nH]1)C[C@@H]1CCS1**

conformer: shape | ΔE (eV)
1: O1-C2-N3-C4 -178°; C2-N3-C4-C5 39°; O1-C2-N10-C11 -7°; C2-N10-C11-C12 -68°; N10-C11-C12-C13 128°; hydrogen bond N17-H···O1 2.06 Å | 0.000
2: O1-C2-N3-C4 1°; C2-N3-C4-C5 -171°; O1-C2-N10-C11 -10°; C2-N10-C11-C12 -76°; N10-C11-C12-C13 176° | 0.006
3: O1-C2-N3-C4 1°; C2-N3-C4-C5 -171°; O1-C2-N10-C11 -7°; C2-N10-C11-C12 69°; N10-C11-C12-C13 -110°; hydrogen bond N17-H···O1 1.88 Å | 0.042
4: O1-C2-N3-C4 0°; C2-N3-C4-C5 -1°; O1-C2-N10-C11 -9°; C2-N10-C11-C12 -62°; N10-C11-C12-C13 -51° | 0.043
5: O1-C2-N3-C4 175°; C2-N3-C4-C5 52°; O1-C2-N10-C11 -6°; C2-N10-C11-C12 -105°; N10-C11-C12-C13 60°; hydrogen bond N17-H···O1 1.94 Å | 0.050

**N=Cc1ccc([N+](=O)[O-])cc1**

1: N1-C2-C3-C4 -180°; C5-C6-N7-O8 179° | 0.000
2: N1-C2-C3-C4 177°; C5-C6-N7-O8 -180° | 0.098

**COC(C)(C)CSC**

1: C1-O2-C3-C4 71°; O2-C3-C6-S7 65°; C3-C6-S7-C8 -84° | 0.000
2: C1-O2-C3-C4 68°; O2-C3-C6-S7 -177°; C3-C6-S7-C8 96° | 0.016
3: C1-O2-C3-C4 -175°; O2-C3-C6-S7 -51°; C3-C6-S7-C8 -175° | 0.018
4: C1-O2-C3-C4 167°; O2-C3-C6-S7 -178°; C3-C6-S7-C8 -95° | 0.032
5: C1-O2-C3-C4 62°; O2-C3-C6-S7 180°; C3-C6-S7-C8 180° | 0.035

**CCO/C=C/NC(C)=O**

1: C1-C2-O3-C4 -179°; C2-O3-C4-C5 0°; C4-C5-N6-C7 178°; C5-N6-C7-C8 -178° | 0.000
2: C1-C2-O3-C4 -79°; C2-O3-C4-C5 -2°; C4-C5-N6-C7 -178°; C5-N6-C7-C8 -178° | 0.063
3: C1-C2-O3-C4 180°; C2-O3-C4-C5 0°; C4-C5-N6-C7 -1°; C5-N6-C7-C8 -180° | 0.067
4: C1-C2-O3-C4 -180°; C2-O3-C4-C5 -178°; C4-C5-N6-C7 -1°; C5-N6-C7-C8 -179° | 0.086
5: C1-C2-O3-C4 180°; C2-O3-C4-C5 0°; C4-C5-N6-C7 -180°; C5-N6-C7-C8 0° | 0.096